Calculated positions (Å) and forces (eV/Å, ±0.009), a distorted molecule. Atoms in the order of the SMILES, hydrogens last

CP(C)[C@@H]1C(=O)N[C@H]1CC(=O)O

Energy above the relaxed shape: 0.25 eV

atom x y z Fx Fy Fz
C1 -2.94 1.54 -0.53 -0.05 -0.07 -0.04
P2 -2.03 0.37 0.54 0.44 0.24 0.03
C3 -2.26 -1.17 -0.37 -4.03 -0.73 1.07
C4 -0.32 0.73 -0.06 0.08 0.28 0.13
C5 0.03 0.31 -1.50 -0.02 0.01 -0.01
O6 -0.40 0.56 -2.59 0.02 0.01 0.02
N7 1.01 -0.53 -1.05 0.00 0.00 -0.02
C8 0.78 -0.28 0.37 -0.01 0.02 -0.01
C9 1.97 0.29 1.11 0.01 0.00 0.02
C10 3.10 -0.70 1.16 0.01 0.00 0.00
O11 3.12 -1.76 0.59 0.00 0.00 0.01
O12 4.12 -0.26 1.92 -0.04 0.02 -0.01
H13 -2.65 1.43 -1.58 0.01 0.01 0.00
H14 -4.01 1.35 -0.43 0.00 0.00 0.00
H15 -2.75 2.56 -0.21 0.01 0.00 0.02
H16 -1.73 -1.99 0.03 0.79 -0.57 0.21
H17 -3.40 -1.48 -0.16 2.22 0.67 -0.39
H18 -2.22 -1.10 -1.43 0.46 0.13 -1.02
H19 -0.08 1.77 0.16 0.08 0.02 -0.02
H20 1.55 -1.25 -1.51 -0.01 0.01 0.01
H21 0.39 -1.16 0.89 -0.01 0.00 0.00
H22 2.33 1.19 0.61 0.00 -0.01 0.00
H23 1.70 0.57 2.13 0.00 0.00 -0.01
H24 4.81 -0.94 1.88 0.03 -0.02 0.00